Bond lengths and angles of O/N=C/n1nnc(Cl)n1, computed (isolated molecules, atoms numbered as in the SMILES, hydrogens last)

{"bond": "O1-N2", "length_angstrom": 1.388}
{"bond": "N2=C3", "length_angstrom": 1.268}
{"bond": "C3-N4", "length_angstrom": 1.402}
{"bond": "N4:N5", "length_angstrom": 1.330}
{"bond": "N5:N6", "length_angstrom": 1.303}
{"bond": "N6:C7", "length_angstrom": 1.353}
{"bond": "C7-Cl8", "length_angstrom": 1.687}
{"bond": "C7:N9", "length_angstrom": 1.321}
{"bond": "N9:N4", "length_angstrom": 1.328}

{"angle": "O1-N2-C3", "value_degrees": 109.6}
{"angle": "N2-C3-N4", "value_degrees": 119.3}
{"angle": "C3-N4-N5", "value_degrees": 119.7}
{"angle": "C3-N4-N9", "value_degrees": 126.0}
{"angle": "N5-N4-N9", "value_degrees": 114.3}
{"angle": "N4-N5-N6", "value_degrees": 106.2}
{"angle": "N5-N6-C7", "value_degrees": 105.3}
{"angle": "N6-C7-Cl8", "value_degrees": 122.9}
{"angle": "N6-C7-N9", "value_degrees": 113.9}
{"angle": "Cl8-C7-N9", "value_degrees": 123.2}
{"angle": "C7-N9-N4", "value_degrees": 100.2}